**Enthalpies of homolysis, calculated (isolated molecules, 298.15 K, ±0.5 kcal/mol)**

C=CCCC([SiH3])C(=O)O

| bond | radicals formed | enthalpy of homolysis (kcal/mol) |
| --- | --- | --- |
| C-C | vinyl radical ([CH]=C) + [CH2]CC([SiH3])C(=O)O | 100.8 |
| C-C | allyl radical ([CH2]C=C) + [CH2]C([SiH3])C(=O)O | 73.1 |
| C-C | [CH2]CC=C + O=C(O)[CH][SiH3] | 84.1 |
| C-Si | C=CCC[CH]C(=O)O + [SiH3] | 79.2 |
| C-C | C=CCC[CH][SiH3] + O=[C]O | 90.2 |
| C-O | C=CCCC([SiH3])[C]=O + hydroxyl radical ([OH]) | 108.8 |
| C-H | [CH]=CCCC([SiH3])C(=O)O + hydrogen atom ([H]) | 111.1 |
| C-H | C=[C]CCC([SiH3])C(=O)O + hydrogen atom ([H]) | 108.2 |
| C-H | C=C[CH]CC([SiH3])C(=O)O + hydrogen atom ([H]) | 86.9 |
| C-H | C=CC[CH]C([SiH3])C(=O)O + hydrogen atom ([H]) | 98.8 |
| C-H | C=CCC[C]([SiH3])C(=O)O + hydrogen atom ([H]) | 92.4 |
| Si-H | C=CCCC([SiH2])C(=O)O + hydrogen atom ([H]) | 92.5 |
| O-H | C=CCCC([SiH3])C([O])=O + hydrogen atom ([H]) | 108.9 |

CC(=O)OCOCCc1ccccc1

| bond | radicals formed | enthalpy of homolysis (kcal/mol) |
| --- | --- | --- |
| C-C | methyl radical ([CH3]) + O=[C]OCOCCc1ccccc1 | 95.7 |
| C-O | acetyl radical (C[C]=O) + [O]COCCc1ccccc1 | 98.7 |
| C-O | CC([O])=O + [CH2]OCCc1ccccc1 | 91.2 |
| C-O | [CH2]OC(C)=O + [O]CCc1ccccc1 | 90.9 |
| C-O | CC(=O)OC[O] + [CH2]Cc1ccccc1 | 87.5 |
| C-C | [CH2]OCOC(C)=O + benzyl radical ([CH2]c1ccccc1) | 78.0 |
| C-C | [CH2]COCOC(C)=O + phenyl radical ([c]1ccccc1) | 105.8 |
| C-H | [CH2]C(=O)OCOCCc1ccccc1 + hydrogen atom ([H]) | 100.8 |
| C-H | CC(=O)O[CH]OCCc1ccccc1 + hydrogen atom ([H]) | 99.6 |
| C-H | CC(=O)OCO[CH]Cc1ccccc1 + hydrogen atom ([H]) | 96.0 |
| C-H | CC(=O)OCOC[CH]c1ccccc1 + hydrogen atom ([H]) | 90.8 |
| C-H | CC(=O)OCOCCc1[c]cccc1 + hydrogen atom ([H]) | 112.3 |
| C-H | CC(=O)OCOCCc1c[c]ccc1 + hydrogen atom ([H]) | 112.5 |
| C-H | CC(=O)OCOCCc1cc[c]cc1 + hydrogen atom ([H]) | 112.8 |

CSC1CCC(C(=O)O)C1

| bond | radicals formed | enthalpy of homolysis (kcal/mol) |
| --- | --- | --- |
| C-S | methyl radical ([CH3]) + O=C(O)C1CCC([S])C1 | 74.6 |
| C-S | C[S] + O=C(O)C1C[CH]CC1 | 71.0 |
| C-C | CSC1C[CH]CC1 + O=[C]O | 90.2 |
| C-O | CSC1CCC([C]=O)C1 + hydroxyl radical ([OH]) | 109.0 |
| C-H | [CH2]SC1CCC(C(=O)O)C1 + hydrogen atom ([H]) | 93.8 |
| C-H | CS[C]1CCC(C(=O)O)C1 + hydrogen atom ([H]) | 91.4 |
| C-H | CSC1[CH]CC(C(=O)O)C1 + hydrogen atom ([H]) | 97.5 |
| C-H | CSC1C[CH]C(C(=O)O)C1 + hydrogen atom ([H]) | 97.3 |
| C-H | CSC1CC[C](C(=O)O)C1 + hydrogen atom ([H]) | 89.3 |
| O-H | CSC1CCC(C([O])=O)C1 + hydrogen atom ([H]) | 108.6 |
| C-H | CSC1[CH]C(C(=O)O)CC1 + hydrogen atom ([H]) | 96.5 |

O=C(O)C1Cc2nnccc2NC1NCC1CCCCCO1

| bond | radicals formed | enthalpy of homolysis (kcal/mol) |
| --- | --- | --- |
| C-O | O=[C]C1Cc2nnccc2NC1NCC1CCCCCO1 + hydroxyl radical ([OH]) | 109.4 |
| C-C | O=[C]O + [CH]1Cc2nnccc2NC1NCC1CCCCCO1 | 92.3 |
| C-N | O=C(O)C1[CH]Nc2ccnnc2C1 + [NH]CC1CCCCCO1 | 80.4 |
| C-N | [NH]C1Nc2ccnnc2CC1C(=O)O + [CH2]C1CCCCCO1 | 87.0 |
| C-C | [CH2]NC1Nc2ccnnc2CC1C(=O)O + [CH]1CCCCCO1 | 79.8 |
| O-H | [O]C(=O)C1Cc2nnccc2NC1NCC1CCCCCO1 + hydrogen atom ([H]) | 110.3 |
| C-H | O=C(O)[C]1Cc2nnccc2NC1NCC1CCCCCO1 + hydrogen atom ([H]) | 92.1 |
| C-H | O=C(O)C1[CH]c2nnccc2NC1NCC1CCCCCO1 + hydrogen atom ([H]) | 88.0 |
| C-H | O=C(O)C1Cc2nn[c]cc2NC1NCC1CCCCCO1 + hydrogen atom ([H]) | 108.7 |
| C-H | O=C(O)C1Cc2nnc[c]c2NC1NCC1CCCCCO1 + hydrogen atom ([H]) | 111.9 |
| N-H | O=C(O)C1Cc2nnccc2[N]C1NCC1CCCCCO1 + hydrogen atom ([H]) | 94.4 |
| C-H | O=C(O)C1Cc2nnccc2N[C]1NCC1CCCCCO1 + hydrogen atom ([H]) | 89.4 |
| N-H | O=C(O)C1Cc2nnccc2NC1[N]CC1CCCCCO1 + hydrogen atom ([H]) | 97.6 |
| C-H | O=C(O)C1Cc2nnccc2NC1N[CH]C1CCCCCO1 + hydrogen atom ([H]) | 91.8 |
| C-H | O=C(O)C1Cc2nnccc2NC1NC[C]1CCCCCO1 + hydrogen atom ([H]) | 91.6 |
| C-H | O=C(O)C1Cc2nnccc2NC1NCC1[CH]CCCCO1 + hydrogen atom ([H]) | 99.4 |
| C-H | O=C(O)C1Cc2nnccc2NC1NCC1C[CH]CCCO1 + hydrogen atom ([H]) | 98.2 |
| C-H | O=C(O)C1Cc2nnccc2NC1NCC1CC[CH]CCO1 + hydrogen atom ([H]) | 97.0 |
| C-H | O=C(O)C1Cc2nnccc2NC1NCC1CCC[CH]CO1 + hydrogen atom ([H]) | 97.0 |
| C-H | O=C(O)C1Cc2nnccc2NC1NCC1CCCC[CH]O1 + hydrogen atom ([H]) | 93.0 |